**Enthalpies of isomers, calculated (gas phase, 298.15 K)**

C4H10BClO3 (±0.4 kcal/mol)

isomer,relative enthalpy (kcal/mol)
COCC[C@@H](Cl)B(O)O,7.4
CO[C@@H](Cl)CCB(O)O,4.6
OCCC[C@@H](Cl)B(O)O,0.0

C5H14N2O2 (±0.4 kcal/mol)

isomer,relative enthalpy (kcal/mol)
CN(C)COCOCN,23.8
COC(N)(CCN)OC,11.6
CO[C@@](O)(CN)N(C)C,11.3
COC[C@@](N)(O)CCN,6.1
COCC[C@@](N)(O)CN,6.1
NCC[C@@H](O)[C@H](O)CN,0.0

C3H6N6O2S (±0.2 kcal/mol)

isomer,relative enthalpy (kcal/mol)
Nc1nnn(/C=C\S(N)(=O)=O)n1,3.6
Nc1nnn(/C=C/S(N)(=O)=O)n1,0.0

C8H17N3Si (±0.5 kcal/mol)

isomer,relative enthalpy (kcal/mol)
CN(C[Si](C)(C)C)c1cn[nH]c1,28.7
CN(C)c1cc([Si](C)(C)C)[nH]n1,17.0
CC(C)c1cn([Si](C)(C)C)nn1,0.0

C6H12N2S (±0.19 kcal/mol)

isomer,relative enthalpy (kcal/mol)
C1NC[C@@H]2CSC[C@H]2N1,1.1
C1NC[C@@H]2CSC[C@@H]2N1,0.0

C10H16O2 (±0.2 kcal/mol)

isomer,relative enthalpy (kcal/mol)
C1CO[C@@H]2OC[C@H]3CCC[C@@]32C1,41.5
C1CO[C@@H]2OC[C@@H]3CCC[C@]32C1,10.0
C1CO[C@@H]2OC[C@@H]3CCC[C@@]32C1,4.4
C1CO[C@@H]2OC[C@H]3CCC[C@]32C1,0.0